**Computed conformers (gas phase, atoms numbered as in the SMILES, hydrogens last, ±0.1 kcal/mol)**

CC(C)[C@H]1[C@@H]2CCC[C@@H]21:

conformer: shape, energy above the lowest (kcal/mol)
- 1: C1-C2-C4-C5 83°, 0.00
- 2: C1-C2-C4-C5 -45°, 1.84
- 3: C1-C2-C4-C5 -153°, 3.26
- 4: C1-C2-C4-C5 79°, 4.88

C[C@H]1[C@H]2CCC[C@@H]12:

- 1: differs in other angles, 0.00
- 2: differs in other angles, 0.01

CC[C@@H]1[C@H]2CCC[C@@H]12:

- 1: C1-C2-C3-C4 -84°, 0.00
- 2: C1-C2-C3-C4 46°, 1.78
- 3: C1-C2-C3-C4 154°, 3.25
- 4: C1-C2-C3-C4 43°, 4.81

CC[C@H]1[C@H]2CCC[C@@H]12:

- 1: C1-C2-C3-C4 78°, 0.00
- 2: C1-C2-C3-C4 -156°, 0.77

CO[C@@H]1[C@@H]2CCC[C@@H]21:

- 1: C1-O2-C3-C4 156°, 0.00
- 2: C1-O2-C3-C4 -86°, 1.54

CO[C@H]1[C@@H]2CCC[C@@H]21:

- 1: C1-O2-C3-C4 83°, 0.00
- 2: C1-O2-C3-C4 -152°, 2.54